## Heats of reaction, computed (isolated molecules, 298.15 K, machine-learned potential, ±0.6 kcal/mol)

{"reaction": "CC1OC1CN + chlorine, ClCl ⇌ CC1OC1(Cl)CN + hydrogen chloride, Cl", "type": "chlorination of a saturated carbon", "heat_of_reaction_kcal_per_mol": -32.6}
{"reaction": "CC1OC1CN + water, O ⇌ CC(O)C(O)CN", "type": "opening of the epoxide with water", "heat_of_reaction_kcal_per_mol": -24.3}
{"reaction": "CC1OC1CN + chlorine, ClCl ⇌ NCC1OC1CCl + hydrogen chloride, Cl", "type": "chlorination of a saturated carbon", "heat_of_reaction_kcal_per_mol": -27.2}
{"reaction": "CC1OC1CN + methane, C ⇌ CC1OC1C + methylamine, CN", "type": "exchange of groups with methane", "heat_of_reaction_kcal_per_mol": 4.7}
{"reaction": "CC(=O)NCC(=O)CN + chlorine, ClCl ⇌ NCC(=O)CNC(=O)CCl + hydrogen chloride, Cl", "type": "chlorination of a saturated carbon", "heat_of_reaction_kcal_per_mol": -25.8}
{"reaction": "CC(=O)NCC(=O)CN + methanol, CO ⇌ COC(O)(CN)CNC(C)=O", "type": "addition of methanol to the carbonyl group", "heat_of_reaction_kcal_per_mol": -12.4}
{"reaction": "CC(=O)NCC(=O)CN + hydrogen cyanide, C#N ⇌ CC(=O)NCC(O)(C#N)CN", "type": "addition of hydrogen cyanide to the carbonyl group", "heat_of_reaction_kcal_per_mol": -14.5}
{"reaction": "CC(=O)NCC(=O)CN + methane, C ⇌ CCNC(C)=O + NCC=O", "type": "exchange of groups with methane", "heat_of_reaction_kcal_per_mol": 10.3}
{"reaction": "CC(=O)NCC(=O)CN + methane, C ⇌ CC(=O)NCC=O + ethylamine, CCN", "type": "exchange of groups with methane", "heat_of_reaction_kcal_per_mol": 10.3}
{"reaction": "CC(=O)NCC(=O)CN + methylamine, CN ⇌ CN=C(CN)CNC(C)=O + water, O", "type": "imine formation with methylamine", "heat_of_reaction_kcal_per_mol": 0.7}
{"reaction": "CC(=O)NCC(=O)CN + chlorine, ClCl ⇌ CC(=O)NC(Cl)C(=O)CN + hydrogen chloride, Cl", "type": "chlorination of a saturated carbon", "heat_of_reaction_kcal_per_mol": -28.8}
{"reaction": "N#CC1=CCCS1(=O)=O + methane, C ⇌ hydrogen cyanide, C#N + CC1=CCCS1(=O)=O", "type": "exchange of groups with methane", "heat_of_reaction_kcal_per_mol": 1.0}
{"reaction": "N#CC1=CCCS1(=O)=O + water, O ⇌ N#CC1C(O)CCS1(=O)=O", "type": "addition of water to the C=C bond", "heat_of_reaction_kcal_per_mol": -9.9}
{"reaction": "N#CC1=CCCS1(=O)=O + hydrogen chloride, Cl ⇌ N#CC1C(Cl)CCS1(=O)=O", "type": "addition of hydrogen chloride to the C=C bond", "heat_of_reaction_kcal_per_mol": -10.8}
{"reaction": "N#CC1=CCCS1(=O)=O + hydrogen chloride, Cl ⇌ N#CC1(Cl)CCCS1(=O)=O", "type": "addition of hydrogen chloride to the C=C bond", "heat_of_reaction_kcal_per_mol": -6.2}
{"reaction": "N#CC1=CCCS1(=O)=O + hydrogen, [H][H] ⇌ N#CC1CCCS1(=O)=O", "type": "hydrogenation of the C=C bond", "heat_of_reaction_kcal_per_mol": -28.5}
{"reaction": "N#CC1=CCCS1(=O)=O + water, O ⇌ N#CC1(O)CCCS1(=O)=O", "type": "addition of water to the C=C bond", "heat_of_reaction_kcal_per_mol": -9.3}
{"reaction": "N#CC1=CCCS1(=O)=O + bromine, BrBr ⇌ N#CC1(Br)C(Br)CCS1(=O)=O", "type": "addition of bromine to the C=C bond", "heat_of_reaction_kcal_per_mol": -16.5}
{"reaction": "N#CC1=CCCS1(=O)=O + hydrogen bromide, Br ⇌ N#CC1C(Br)CCS1(=O)=O", "type": "addition of hydrogen bromide to the C=C bond", "heat_of_reaction_kcal_per_mol": -12.6}